One bond to hydrogen stretched or pressed, calculated positions (Å) and forces (eV/Å, ±0.009). Atoms in the order of the SMILES, hydrogens last

molecule                      bond    relaxed length (Å)  length (Å)  force on H, away from its neighbour (eV/Å)  energy above the relaxed shape (eV)
C=CC(=O)CCC(=O)c1ccc(N)cc1    C1–H17  1.080               1.296       -4.213                                      0.555
C/C([SiH3])=C/N               C1–H7   1.092               1.201       -2.596                                      0.159
CO[C@@H]1O[C@H]1C1CCC1        C7–H16  1.089               0.959       6.350                                       0.364
COC/C=C/C=C\C=C\S(C)(=O)=O    C3–H18  1.099               0.967       6.014                                       0.347
C[C@@H]1CC[C@H]([S@](C)=O)C1  C9–H23  1.089               1.416       -4.432                                      0.984
Br/C=C\[C@@H]1C[C@@H]1C1CCC1  C5–H15  1.080               1.188       -2.793                                      0.168

C=CC(=O)CCC(=O)c1ccc(N)cc1

28
positions, forces
C 0.344 -4.261 3.124 -0.167 -2.153 3.098
C -0.671 -3.444 2.833 -0.046 -0.153 0.249
C -0.726 -2.566 1.641 0.011 0.051 -0.076
O -1.718 -1.891 1.439 0.051 -0.055 0.033
C 0.440 -2.558 0.674 -0.032 -0.013 -0.023
C 0.315 -1.439 -0.338 -0.017 -0.021 0.001
C 0.528 -0.082 0.308 -0.030 -0.016 -0.062
O 0.927 -0.003 1.454 0.021 0.009 0.060
C 0.264 1.133 -0.499 0.010 0.041 0.000
C 0.436 2.386 0.097 0.001 -0.007 -0.026
C 0.207 3.549 -0.614 -0.001 -0.016 0.018
C -0.205 3.491 -1.951 -0.008 0.019 -0.016
N -0.383 4.658 -2.682 -0.002 0.005 0.007
C -0.376 2.243 -2.553 0.003 -0.031 -0.003
C -0.146 1.081 -1.832 -0.007 0.013 -0.004
H 1.222 -4.326 2.497 0.047 -0.131 0.142
H 0.314 -5.011 4.180 0.117 2.435 -3.436
H -1.544 -3.386 3.468 -0.008 0.010 -0.011
H 1.367 -2.462 1.236 0.023 0.007 0.015
H 0.461 -3.529 0.171 0.004 0.005 0.001
H -0.670 -1.461 -0.804 0.017 0.006 0.009
H 1.055 -1.557 -1.133 -0.001 -0.001 0.003
H 0.752 2.425 1.129 0.001 -0.001 0.011
H 0.344 4.512 -0.141 0.004 0.003 -0.001
H -0.985 4.576 -3.484 0.005 0.002 0.013
H -0.579 5.480 -2.138 0.000 -0.015 -0.009
H -0.689 2.186 -3.587 0.005 0.003 0.012
H -0.291 0.129 -2.322 0.000 0.004 -0.004

C/C([SiH3])=C/N

14
positions, forces
C -0.789 -1.431 -0.845 -2.064 -0.344 0.918
C -0.121 -0.250 -0.182 -0.079 -0.075 0.042
Si 0.144 -0.340 1.646 -0.006 0.002 0.023
C 0.254 0.798 -0.936 0.004 0.027 -0.017
N 0.968 1.921 -0.534 -0.007 -0.001 0.036
H -0.907 -1.265 -1.916 -0.089 -0.002 0.032
H -1.877 -1.638 -0.381 2.353 0.418 -1.014
H -0.208 -2.348 -0.716 -0.107 -0.002 0.052
H 1.269 -1.231 2.005 -0.003 -0.001 -0.006
H -1.073 -0.868 2.298 0.005 0.007 -0.004
H 0.434 0.998 2.214 0.005 -0.010 -0.010
H 0.054 0.785 -2.003 -0.008 -0.001 -0.013
H 0.975 2.101 0.458 -0.003 -0.011 -0.028
H 0.778 2.751 -1.067 0.002 -0.006 -0.010

CO[C@@H]1O[C@H]1C1CCC1

21
positions, forces
C -0.822 3.429 1.196 0.009 0.001 -0.027
O -1.173 2.074 1.436 0.001 -0.017 -0.005
C -0.370 1.214 0.737 0.003 0.036 0.020
O -0.661 1.039 -0.642 0.003 0.015 -0.014
C -0.926 -0.046 0.280 0.011 -0.054 -0.007
C -0.109 -1.284 0.095 -0.018 -0.027 0.062
C -0.268 -2.056 -1.237 1.288 -3.885 4.512
C 1.246 -2.353 -1.185 0.027 -0.078 0.066
C 1.399 -1.161 -0.214 -0.014 -0.039 0.006
H 0.217 3.616 1.476 0.006 -0.002 0.000
H -0.965 3.682 0.145 0.001 -0.006 0.011
H -1.476 4.038 1.811 -0.013 0.009 0.013
H 0.692 1.316 0.949 -0.003 -0.005 -0.004
H -1.986 -0.186 0.463 -0.010 -0.001 0.003
H -0.275 -1.949 0.944 0.007 0.006 0.022
H -0.476 -1.444 -1.945 -1.361 4.043 -4.704
H -0.960 -2.895 -1.261 0.032 -0.056 0.074
H 1.802 -2.319 -2.118 -0.011 0.005 -0.010
H 1.446 -3.299 -0.683 0.015 0.021 -0.011
H 1.596 -0.241 -0.760 0.012 0.030 -0.013
H 2.097 -1.257 0.614 0.012 0.006 0.006

COC/C=C/C=C\C=C\S(C)(=O)=O

27
positions, forces
C -0.642 -2.359 -3.893 -0.065 0.036 -0.018
O -0.496 -1.269 -3.012 0.098 -0.137 0.124
C -0.630 -0.043 -3.682 5.050 -0.189 2.527
C -0.507 1.090 -2.721 0.099 0.027 0.048
C -0.344 0.946 -1.399 -0.004 0.029 -0.007
C -0.235 2.088 -0.515 -0.007 0.009 -0.012
C -0.087 2.052 0.827 -0.004 0.032 -0.001
C -0.015 0.845 1.618 0.000 -0.034 0.019
C 0.122 0.854 2.952 0.013 0.009 0.004
S 0.127 -0.644 3.854 -0.034 0.015 0.060
C 1.789 -0.769 4.441 0.017 0.029 -0.028
O -0.097 -1.728 2.943 -0.002 -0.021 -0.024
O -0.721 -0.468 4.998 0.026 -0.004 -0.035
H 0.106 -2.325 -4.691 0.012 -0.003 0.003
H -1.639 -2.368 -4.346 0.034 -0.020 0.004
H -0.505 -3.264 -3.311 -0.007 -0.008 -0.002
H 0.138 0.051 -4.464 0.123 0.012 0.053
H -1.487 0.003 -4.127 -5.341 0.261 -2.753
H -0.560 2.083 -3.156 -0.004 0.003 0.017
H -0.298 -0.054 -0.993 0.009 -0.020 0.003
H -0.279 3.061 -0.991 0.000 -0.001 0.006
H -0.021 2.990 1.364 -0.001 -0.007 -0.008
H -0.086 -0.119 1.130 0.000 0.008 0.005
H 0.179 1.756 3.548 -0.002 -0.008 -0.005
H 2.461 -0.849 3.591 -0.009 0.000 0.015
H 1.826 -1.672 5.047 -0.006 -0.005 0.010
H 2.017 0.103 5.049 0.002 -0.015 -0.002

C[C@@H]1CC[C@H]([S@](C)=O)C1

23
positions, forces
C -2.801 0.187 0.259 0.001 -0.026 -0.026
C -1.386 0.185 0.808 -0.098 -0.281 0.115
C -0.676 1.535 0.749 0.028 0.000 -0.053
C 0.783 1.177 1.017 0.025 -0.002 0.035
C 0.984 -0.165 0.288 0.044 -0.245 0.114
S 1.824 0.143 -1.288 0.006 -0.046 -0.062
C 2.052 -1.584 -1.729 0.018 -0.013 -0.009
O 3.176 0.668 -0.982 -0.009 0.021 0.023
C -0.427 -0.729 0.034 -0.273 -3.397 1.086
H -2.803 0.521 -0.780 -0.003 0.002 0.004
H -3.241 -0.810 0.291 0.018 0.007 0.006
H -3.445 0.856 0.829 0.006 0.013 0.005
H -1.405 -0.141 1.853 0.003 0.026 -0.012
H -0.785 1.955 -0.255 0.005 0.010 -0.004
H -1.074 2.260 1.459 -0.009 -0.034 -0.013
H 0.938 1.024 2.086 -0.008 -0.005 -0.024
H 1.501 1.929 0.692 -0.014 -0.023 -0.008
H 1.638 -0.839 0.842 -0.013 0.038 -0.021
H 2.588 -1.600 -2.674 -0.001 0.014 0.000
H 1.090 -2.081 -1.836 -0.009 0.002 0.014
H 2.654 -2.052 -0.951 -0.015 0.007 -0.006
H -0.672 -0.660 -1.032 -0.029 -0.317 0.061
H -0.540 -2.091 0.403 0.329 4.247 -1.228

Br/C=C\[C@@H]1C[C@@H]1C1CCC1

23
positions, forces
Br -2.207 3.552 1.745 0.003 -0.011 -0.007
C -2.274 2.486 0.188 -0.047 0.028 0.013
C -1.229 1.825 -0.303 0.051 -0.020 -0.031
C 0.133 1.798 0.243 0.011 0.068 0.025
C 1.306 1.612 -0.694 2.146 1.405 0.519
C 0.934 0.508 0.244 0.066 -0.007 0.030
C 0.351 -0.773 -0.264 0.001 0.027 -0.012
C -0.525 -1.623 0.685 0.024 -0.008 0.010
C 0.108 -2.886 0.060 0.005 0.026 0.003
C 1.281 -2.000 -0.415 0.026 -0.018 -0.013
H -3.252 2.471 -0.264 0.015 0.003 0.009
H -1.420 1.257 -1.207 -0.004 0.002 0.006
H 0.296 2.448 1.089 -0.009 -0.016 -0.010
H 1.072 1.467 -1.740 0.073 0.040 -0.012
H 2.285 2.251 -0.483 -2.298 -1.499 -0.522
H 1.570 0.389 1.113 -0.021 -0.004 -0.008
H -0.181 -0.608 -1.203 0.005 -0.007 0.009
H -1.604 -1.499 0.632 -0.014 0.004 0.005
H -0.201 -1.491 1.719 -0.005 0.002 -0.013
H -0.480 -3.242 -0.784 -0.008 -0.015 -0.010
H 0.334 -3.722 0.716 0.001 -0.005 0.002
H 1.719 -2.195 -1.392 -0.009 0.002 0.016
H 2.075 -1.968 0.332 -0.011 0.002 -0.006